## Tautomers (calculated, isolated molecules, 298.15 K, from a machine-learned potential, ±0.8 kcal/mol)

| tautomer A | tautomer B | ΔH (A to B) (kcal/mol) | ΔG (A to B) (kcal/mol) | B at equilibrium (%) |
| --- | --- | --- | --- | --- |
| O=C(Nc1cnccn1)C1=C2N=CNN=C2CCC1 | O=C(Nc1cnccn1)C1CCCc2nncnc21 | -0.5 | -0.2 | 58 |
| OC(N=c1cncc[nH]1)=C1CCCc2nncnc21 | O=C(Nc1cnccn1)C1CCCc2nncnc21 | -15.1 | -15.6 | >99 |
| OC(=Nc1cnccn1)C1=C2NC=NN=C2CCC1 | O=C(Nc1cnccn1)C1CCCc2nncnc21 | -6.7 | -7.3 | >99 |
| OC(=Nc1cnccn1)C1=C2N=CNN=C2CCC1 | O=C(Nc1cnccn1)C1CCCc2nncnc21 | -13.0 | -12.6 | >99 |
| C=C(O)c1cc(=O)c2ccccc2o1 | CC(=O)c1cc(=O)c2ccccc2o1 | -9.3 | -9.7 | >99 |
| C=C(O)Nc1cocc1Br | CC(=O)Nc1cocc1Br | -25.8 | -26.1 | >99 |
| CC(O)=Nc1cocc1Br | CC(=O)Nc1cocc1Br | -12.1 | -12.6 | >99 |